Isomers, computed (gas phase, 298.15 K)

**C14H23N3O (±1.2 kJ/mol)**

isomer	ΔH relative to the lowest isomer listed (kJ/mol)
C[C@H]([C@H]1C[C@@H](O)CNc2cncnc21)C(C)(C)C	0.0
C[C@H]([C@H]1C[C@H](O)CNc2cncnc21)C(C)(C)C	5.6
C[C@H]([C@@H]1C[C@@H](O)CNc2cncnc21)C(C)(C)C	6.3
C[C@H]([C@@H]1C[C@H](O)CNc2cncnc21)C(C)(C)C	11.9

**C8H10O2 (±0.8 kJ/mol)**

isomer	ΔH relative to the lowest isomer listed (kJ/mol)
C#C[C@H]1CC[C@H](C(=O)O)C1	0.0
C#C[C@H]1CC[C@@H](C(=O)O)C1	0.8

**C13H14O (±3 kJ/mol)**

isomer	ΔH relative to the lowest isomer listed (kJ/mol)
C=CCC(=O)/C=C/Cc1ccccc1	0.0
O=C(/C=C/c1ccccc1)CC1CC1	15.7
C=Cc1cccc(C(=O)CC2CC2)c1	17.9
CC#C[C@H](CC(C)=O)c1ccccc1	32.1
C=CCC#CCc1ccc(OC)cc1	147.7

**C9H12OS (±0.9 kJ/mol)**

isomer	ΔH relative to the lowest isomer listed (kJ/mol)
C#CC/C=C(\C1CC1)[S@](C)=O	0.0
C#CC/C=C(/C1CC1)[S@](C)=O	5.9

**C5H9NO2S (±0.8 kJ/mol)**

isomer	ΔH relative to the lowest isomer listed (kJ/mol)
COC[C@H]1NC(=O)[C@@H]1S	0.0
COC[C@H]1NC(=O)[C@H]1S	1.9

**C9H11F3O (±1 kJ/mol)**

isomer	ΔH relative to the lowest isomer listed (kJ/mol)
C=C[C@H]1C[C@@H](C(F)(F)F)CCC1=O	0.0
C=C[C@H]1C[C@H](C(F)(F)F)CCC1=O	3.0